# Computed reaction enthalpies from bond strengths (isolated molecules, 298.15 K, bond dissociation enthalpies in kcal/mol, machine-learned potential, ±0.5 kcal/mol)

C=CCC(C)(C)C(=O)O + OO (hydrogen peroxide) -> C=CCO (allyl alcohol) + CC(C)(O)C(=O)O
Broken: C-C in C=CCC(C)(C)C(=O)O 64.7, O-O in OO (hydrogen peroxide) 50.1
Formed: C-O in C=CCO (allyl alcohol) 79.2, C-O in CC(C)(O)C(=O)O 88.6
ΔH = 114.8 - 167.8 = -53.0 kcal/mol